## Enthalpies of isomers, computed (isolated molecules, 298.15 K)

### C12H10N4OS (±0.3 kcal/mol)

| isomer | ΔH relative to the lowest isomer listed (kcal/mol) |
| --- | --- |
| O/N=C\C#Cc1ncc(C#C[C@@H]2CCCS2)nn1 | 0.0 |
| O/N=C/C#Cc1ncc(C#C[C@@H]2CCCS2)nn1 | 0.5 |

### C10H9FO2S (±0.6 kcal/mol)

| isomer | ΔH relative to the lowest isomer listed (kcal/mol) |
| --- | --- |
| O=C(S)/C=C/[C@@H](O)c1ccc(F)cc1 | 15.2 |
| CS(=O)(=O)C1=C[C@@H]1c1ccc(F)cc1 | 70.3 |
| CSC(=O)CC(=O)c1ccc(F)cc1 | 0.0 |

### C8H10O2 (±0.2 kcal/mol)

| isomer | ΔH relative to the lowest isomer listed (kcal/mol) |
| --- | --- |
| COC/C=C\c1ccco1 | 1.5 |
| COC/C=C/c1ccco1 | 0.0 |